Calculated geometry of NCc1nc(C(N)=O)cs1, C5H7N3OS (gas phase, Å, at the energy minimum)

17
C5H7N3OS
H -1.3162 2.0104 1.0424
C -0.4336 0.1172 0.7817
H -0.2818 1.5115 3.1595
H -2.3974 0.6554 1.3427
S 0.3353 -1.1960 1.6033
N 0.7256 0.0595 -3.0771
H -1.8788 1.3887 3.4543
O 1.9829 -1.7735 -2.6020
H 0.1013 0.7559 -2.7141
H 1.7636 -2.4805 0.0560
C -1.3829 1.0220 1.5043
C 0.7215 -0.7905 -0.8537
C 1.2129 -0.8962 -2.2541
N -0.1429 0.2140 -0.4820
N -1.1139 0.9832 2.9351
H 1.0146 0.0649 -4.0364
C 1.0897 -1.6460 0.1400

Rotational constants (GHz): 2.813, 0.685, 0.557